Tautomers (computed, gas phase, 298.15 K, ±0.5 kcal/mol):

tautomer A	tautomer B	ΔH (A to B) (kcal/mol)	ΔG (A to B) (kcal/mol)
C=CC(NC=CN=C(C)O)=[N+]([O-])O	C=CC(NC=CNC(C)=O)[N+](=O)[O-]	-15.3	-15.4
C=CC(NC=CNC(C)=O)=[N+]([O-])O	C=CC(NC=CNC(C)=O)[N+](=O)[O-]	-10.1	-10.3
C=CC(NC=CNC(=C)O)=[N+]([O-])O	C=CC(NC=CNC(C)=O)[N+](=O)[O-]	-29.6	-30.7
C=CC(NC=CN=C(C)O)[N+](=O)[O-]	C=CC(NC=CNC(C)=O)[N+](=O)[O-]	-8.4	-8.5
C=CC(NCC=O)OC(F)(F)F	C=CC(NC=CO)OC(F)(F)F	5.8	6.0
C=CC(NC=COC(F)(F)F)=C(O)OC	C=CC(NC=COC(F)(F)F)C(=O)OC	-16.4	-16.9
C=CC(NC=COC)=C(N)O	C=CC(NC=COC)C(N)=O	-17.5	-17.8
C=CC(NC=COC)C(=N)O	C=CC(NC=COC)C(N)=O	-12.9	-13.2
C=CC(NC=CS(C)=O)=C(N)O	C=CC(NC=CS(C)=O)C(N)=O	-18.6	-17.9
C=CC(NC=CS(C)=O)C(=N)O	C=CC(NC=CS(C)=O)C(N)=O	-14.1	-13.9
C=CC(NCC=S)C(F)F	C=CC(NC=CS)C(F)F	-7.4	-8.0